Computed electron affinities of radicals (gas phase, 298.15 K, machine-learned potential, ±0.7 kcal/mol)

radical: anion | electron affinity (kcal/mol)
CN(C)C1([N]CC2CCCC(C(=O)O)(N(C)C)C2)CCCO1: CN(C)C1([N-]CC2CCCC(C(=O)O)(N(C)C)C2)CCCO1 | 38.3